## Conformers of C=CCC(C)(C)[C@H]1CC[C@@H](CO)[C@@H](S(C)(=O)=O)CN1 (computed, gas phase, atoms numbered as in the SMILES, hydrogens last, ±0.004 eV)

conformer,shape,ΔE (eV)
1,C1-C2-C3-C4 121°; C2-C3-C4-C5 66°; C3-C4-C7-C8 -178°; C9-C10-C11-O12 47°; C10-C11-O12-H39 72°; hydrogen bond O12-H···O16 1.89 Å,0.000
2,C1-C2-C3-C4 115°; C2-C3-C4-C5 55°; C3-C4-C7-C8 -70°; C9-C10-C11-O12 81°; C10-C11-O12-H39 83°; hydrogen bond O12-H···O16 1.96 Å,0.003
3,C1-C2-C3-C4 -132°; C2-C3-C4-C5 -53°; C3-C4-C7-C8 177°; C9-C10-C11-O12 -157°; C10-C11-O12-H39 -78°; hydrogen bond O12-H···O16 1.90 Å,0.034
4,C1-C2-C3-C4 -126°; C2-C3-C4-C5 -43°; C3-C4-C7-C8 176°; C9-C10-C11-O12 -158°; C10-C11-O12-H39 -78°; hydrogen bond O12-H···O16 1.92 Å,0.036
5,C1-C2-C3-C4 121°; C2-C3-C4-C5 -171°; C3-C4-C7-C8 -180°; C9-C10-C11-O12 -159°; C10-C11-O12-H39 -69°; hydrogen bond O12-H···O17 1.95 Å,0.064